Vibrations, calculated (isolated molecules, harmonic)

COC(=O)C[C@H](N=O)c1ccc(C(F)(F)F)cc1, C11H10F3NO3:

Frequencies (harmonic, cm-1): 8, 26, 40, 41, 45, 92, 107, 148, 154, 161, 183, 200, 260, 283, 297, 350, 388, 404, 410, 434, 455, 527, 581, 589, 608, 631, 646, 692, 725, 759, 780, 811, 855, 856, 862, 933, 975, 984, 993, 1034, 1039, 1091, 1116, 1132, 1180, 1186, 1192, 1200, 1209, 1212, 1218, 1237, 1288, 1317, 1339, 1352, 1359, 1410, 1450, 1454, 1482, 1497, 1508, 1560, 1594, 1631, 1670, 1795, 3068, 3068, 3078, 3132, 3152, 3182, 3184, 3188, 3212, 3214
Zero-point energy: 529 kJ/mol
Entropy at 298.15 K (vibrations below 60 cm^-1 counted as 60): 560.5 J/(mol K)
Rotational constants (GHz): 1.268, 0.146, 0.145

COC(=O)C[C@H]([SiH3])N=O, C4H9NO3Si:

Frequencies (harmonic, cm-1): 40, 64, 106, 115, 134, 152, 175, 201, 289, 326, 329, 412, 534, 590, 628, 672, 728, 811, 838, 921, 934, 960, 962, 989, 1033, 1088, 1116, 1186, 1207, 1223, 1264, 1311, 1401, 1456, 1481, 1497, 1508, 1574, 1797, 2262, 2270, 2289, 3062, 3063, 3068, 3124, 3151, 3184
Zero-point energy: 344 kJ/mol
Entropy at 298.15 K (vibrations below 60 cm^-1 counted as 60): 437.2 J/(mol K)
Rotational constants (GHz): 2.952, 0.719, 0.663

COC(=O)CCN=O, C4H7NO3:

Frequencies (harmonic, cm-1): 42, 85, 145, 151, 177, 229, 299, 350, 429, 584, 651, 700, 818, 855, 955, 970, 1026, 1085, 1179, 1186, 1219, 1252, 1263, 1355, 1409, 1443, 1459, 1482, 1497, 1508, 1601, 1798, 3064, 3068, 3072, 3113, 3134, 3152, 3183
Zero-point energy: 305 kJ/mol
Entropy at 298.15 K (vibrations below 60 cm^-1 counted as 60): 384.9 J/(mol K)
Rotational constants (GHz): 4.194, 1.291, 1.217